Vibrations (computed, isolated molecules, harmonic)

COC(=O)CS(=O)(=O)NCSC, C5H11NO4S2

Vibrational wavenumbers, cm⁻¹: 24, 32, 40, 72, 101, 127, 150, 158, 178, 200, 223, 284, 302, 312, 340, 403, 453, 513, 532, 623, 651, 726, 745, 784, 801, 859, 897, 930, 952, 982, 1033, 1040, 1088, 1138, 1186, 1198, 1220, 1249, 1255, 1330, 1348, 1361, 1402, 1448, 1460, 1474, 1482, 1488, 1493, 1498, 1506, 1782, 3043, 3052, 3072, 3088, 3124, 3145, 3156, 3158, 3163, 3192, 3552
Zero-point energy: 111.0 kcal/mol
Entropy at 298.15 K (vibrations below 60 cm^-1 counted as 60): 506.0 J/(mol K)
Rotational constants (GHz): 1.339, 0.385, 0.329

C[Si](C)(C)CC(=N)c1ccncc1, C10H16N2Si

Vibrational wavenumbers, cm⁻¹: 17, 23, 53, 105, 150, 151, 162, 169, 177, 188, 211, 220, 256, 265, 384, 392, 448, 476, 543, 598, 655, 676, 678, 679, 694, 708, 715, 749, 762, 784, 822, 843, 869, 875, 878, 894, 921, 984, 1009, 1011, 1020, 1088, 1107, 1141, 1165, 1197, 1244, 1258, 1290, 1292, 1299, 1346, 1401, 1441, 1456, 1457, 1461, 1463, 1471, 1472, 1477, 1532, 1597, 1644, 1658, 3027, 3028, 3029, 3043, 3102, 3109, 3110, 3112, 3113, 3114, 3117, 3172, 3177, 3212, 3222, 3452
Zero-point energy: 150.5 kcal/mol
Entropy at 298.15 K (vibrations below 60 cm^-1 counted as 60): 510.3 J/(mol K)
Rotational constants (GHz): 1.291, 0.424, 0.375

CN(C)C[C@@H](CC=O)[C@H]1CO1, C8H15NO2

Vibrational wavenumbers, cm⁻¹: 43, 63, 76, 116, 123, 138, 198, 225, 258, 268, 306, 341, 360, 405, 448, 479, 547, 707, 782, 802, 840, 884, 891, 958, 965, 990, 1066, 1070, 1071, 1104, 1119, 1140, 1150, 1166, 1185, 1189, 1240, 1264, 1288, 1290, 1310, 1323, 1354, 1397, 1421, 1424, 1443, 1444, 1462, 1471, 1494, 1498, 1509, 1511, 1519, 1533, 1779, 2920, 2922, 2936, 2945, 3026, 3041, 3078, 3078, 3081, 3099, 3108, 3124, 3128, 3160, 3204
Zero-point energy: 142.0 kcal/mol
Entropy at 298.15 K (vibrations below 60 cm^-1 counted as 60): 460.5 J/(mol K)
Rotational constants (GHz): 1.427, 0.766, 0.610

C#CC/C=C\C(=O)C[N+](=O)[O-], C7H7NO3

Vibrational wavenumbers, cm⁻¹: 14, 24, 43, 87, 100, 149, 196, 317, 322, 345, 413, 460, 494, 585, 620, 650, 664, 701, 719, 799, 844, 921, 962, 987, 1002, 1019, 1052, 1177, 1225, 1232, 1261, 1318, 1325, 1410, 1434, 1451, 1458, 1612, 1660, 1742, 2183, 3052, 3085, 3111, 3175, 3190, 3199, 3464
Zero-point energy: 81.8 kcal/mol
Entropy at 298.15 K (vibrations below 60 cm^-1 counted as 60): 446.8 J/(mol K)
Rotational constants (GHz): 2.832, 0.463, 0.430

N#Cc1ccc([C@@H]2C(=O)NC(=O)[C@@H]2C#N)cc1, C12H7N3O2

Vibrational wavenumbers, cm⁻¹: 23, 31, 51, 104, 117, 131, 146, 161, 206, 267, 287, 377, 405, 414, 439, 467, 500, 547, 554, 558, 613, 646, 656, 672, 712, 733, 751, 788, 816, 850, 857, 895, 946, 962, 974, 988, 1042, 1082, 1134, 1192, 1203, 1209, 1219, 1227, 1267, 1305, 1324, 1335, 1351, 1366, 1381, 1448, 1552, 1615, 1664, 1819, 1860, 2284, 2298, 3057, 3110, 3181, 3195, 3214, 3216, 3616
Zero-point energy: 106.4 kcal/mol
Entropy at 298.15 K (vibrations below 60 cm^-1 counted as 60): 498.6 J/(mol K)
Rotational constants (GHz): 1.134, 0.269, 0.246

N#Cc1ccc([C@@H]2C(=O)NC(=O)[C@H]2C#N)cc1, C12H7N3O2

Vibrational wavenumbers, cm⁻¹: 20, 32, 48, 101, 115, 132, 145, 161, 220, 266, 282, 377, 405, 415, 452, 466, 502, 516, 549, 559, 623, 636, 646, 653, 670, 729, 742, 773, 845, 854, 871, 905, 957, 978, 990, 1023, 1042, 1088, 1134, 1186, 1202, 1208, 1218, 1226, 1263, 1306, 1332, 1338, 1354, 1372, 1381, 1447, 1551, 1614, 1663, 1819, 1861, 2284, 2303, 3054, 3065, 3185, 3190, 3213, 3214, 3616
Zero-point energy: 106.3 kcal/mol
Entropy at 298.15 K (vibrations below 60 cm^-1 counted as 60): 500.0 J/(mol K)
Rotational constants (GHz): 0.973, 0.266, 0.228